**Tautomers, computed (gas phase, 298.15 K, machine-learned potential, ±2 kJ/mol)**

tautomer A: tautomer B, ΔH (A to B) (kJ/mol), ΔG (A to B) (kJ/mol), B at equilibrium (%)
- COCNS(=O)(=O)CC(=N)O: COCNS(=O)(=O)CC(N)=O, -59, -58, >99
- COCNS(=O)(=O)C=C(N)O: COCNS(=O)(=O)CC(N)=O, -65, -65, >99
- COCNS(=O)(=O)C=CO: COCNS(=O)(=O)CC=O, -13, -14, >99
- C=C(O)OCS(=O)(=O)NCOC: COCNS(=O)(=O)COC(C)=O, -111, -113, >99